Computed conformers (gas phase, atoms numbered as in the SMILES, hydrogens last, from a machine-learned potential, ±0.4 kJ/mol)

**COC1=C[C@H](OC(C)=O)C1**

| conformer | shape | ΔE (kJ/mol) |
| --- | --- | --- |
| 1 | C1-O2-C3-C4 1°; C4-C5-O6-C7 74°; C5-O6-C7-C8 -179° | 0.0 |
| 2 | C1-O2-C3-C4 1°; C4-C5-O6-C7 -174°; C5-O6-C7-C8 -179° | 0.6 |
| 3 | C1-O2-C3-C4 1°; C4-C5-O6-C7 -175°; C5-O6-C7-C8 179° | 1.6 |
| 4 | C1-O2-C3-C4 -180°; C4-C5-O6-C7 -174°; C5-O6-C7-C8 -178° | 12.7 |

**COC1=C[C@H]([N+](=O)[O-])C1**

| conformer | shape | ΔE (kJ/mol) |
| --- | --- | --- |
| 1 | C1-O2-C3-C4 2°; C4-C5-N6-O7 -43° | 0.0 |
| 2 | C1-O2-C3-C4 170°; C4-C5-N6-O7 -52° | 12.4 |

**COC1=C[C@H](c2ccc([N+](=O)[O-])cc2)C1**

| conformer | shape | ΔE (kJ/mol) |
| --- | --- | --- |
| 1 | C1-O2-C3-C4 0°; C4-C5-C6-C7 144°; C8-C9-N10-O11 179° | 0.0 |
| 2 | C1-O2-C3-C4 180°; C4-C5-C6-C7 150°; C8-C9-N10-O11 -1° | 12.5 |

**CO[C@H]1C=C([C@H]2CO2)C1**

| conformer | shape | ΔE (kJ/mol) |
| --- | --- | --- |
| 1 | C1-O2-C3-C4 -177°; C4-C5-C6-C7 153° | 0.0 |
| 2 | C1-O2-C3-C4 -42°; C4-C5-C6-C7 153° | 4.3 |
| 3 | C1-O2-C3-C4 75°; C4-C5-C6-C7 -68° | 5.0 |
| 4 | C1-O2-C3-C4 -42°; C4-C5-C6-C7 -65° | 7.5 |

**CO[C@H]1C=C([C@@H]2CO2)C1**

| conformer | shape | ΔE (kJ/mol) |
| --- | --- | --- |
| 1 | C1-O2-C3-C4 -177°; C4-C5-C6-C7 67° | 0.0 |
| 2 | C1-O2-C3-C4 75°; C4-C5-C6-C7 70° | 0.9 |
| 3 | C1-O2-C3-C4 -41°; C4-C5-C6-C7 68° | 3.9 |
| 4 | C1-O2-C3-C4 -177°; C4-C5-C6-C7 -26° | 4.4 |
| 5 | C1-O2-C3-C4 -44°; C4-C5-C6-C7 -24° | 9.0 |

**CO[C@H]1C=C(OC(F)(F)F)C1**

| conformer | shape | ΔE (kJ/mol) |
| --- | --- | --- |
| 1 | C1-O2-C3-C4 -178°; C4-C5-O6-C7 2°; C5-O6-C7-F8 -61° | 0.0 |
| 2 | C1-O2-C3-C4 72°; C4-C5-O6-C7 1°; C5-O6-C7-F8 -61° | 0.6 |
| 3 | C1-O2-C3-C4 73°; C4-C5-O6-C7 -179°; C5-O6-C7-F8 62° | 3.1 |
| 4 | C1-O2-C3-C4 -41°; C4-C5-O6-C7 1°; C5-O6-C7-F8 179° | 3.9 |